Enthalpies of homolysis (calculated, gas phase, 298.15 K, machine-learned potential, ±0.5 kcal/mol)

CC(=O)NC=CCC(F)(F)F

bond	radicals formed	enthalpy of homolysis (kcal/mol)
C-C	[CH3] + O=[C]NC=CCC(F)(F)F	89.7
C-N	C[C]=O + [NH]C=CCC(F)(F)F	81.5
C-N	CC([NH])=O + [CH]=CCC(F)(F)F	110.7
C-C	[CH]=CNC(C)=O + [CH2]C(F)(F)F	104.9
C-C	[CH2]C=CNC(C)=O + F[C](F)F	84.1
C-F	CC(=O)NC=CC[C](F)F + [F]	127.8
C-H	[CH2]C(=O)NC=CCC(F)(F)F + [H]	98.0
N-H	CC(=O)[N]C=CCC(F)(F)F + [H]	94.3
C-H	CC(=O)N[C]=CCC(F)(F)F + [H]	111.1
C-H	CC(=O)NC=[C]CC(F)(F)F + [H]	111.4
C-H	CC(=O)NC=C[CH]C(F)(F)F + [H]	87.3

Cc1nc2ccc(CO)cc2[nH]1

bond	radicals formed	enthalpy of homolysis (kcal/mol)
C-C	[CH3] + OCc1ccc2n[c][nH]c2c1	109.9
C-C	Cc1nc2cc[c]cc2[nH]1 + [CH2]O	99.6
C-O	[CH2]c1ccc2nc(C)[nH]c2c1 + [OH]	81.2
C-H	[CH2]c1nc2ccc(CO)cc2[nH]1 + [H]	90.5
C-H	Cc1nc2[c]cc(CO)cc2[nH]1 + [H]	114.4
C-H	Cc1nc2c[c]c(CO)cc2[nH]1 + [H]	113.0
C-H	Cc1nc2ccc([CH]O)cc2[nH]1 + [H]	83.2
O-H	Cc1nc2ccc(C[O])cc2[nH]1 + [H]	104.6
C-H	Cc1nc2ccc(CO)[c]c2[nH]1 + [H]	114.2
N-H	CC1=Nc2ccc(CO)cc2[N]1 + [H]	98.9

CC(=O)OC(=C=O)CCCl

bond	radicals formed	enthalpy of homolysis (kcal/mol)
C-C	[CH3] + O=[C]OC(=C=O)CCCl	95.5
C-O	C[C]=O + [O]C(=C=O)CCCl	61.3
C-O	CC([O])=O + O=C=[C]CCCl	78.9
C-C	CC(=O)O[C]=C=O + [CH2]CCl	86.7
C-C	[CH2]C(=C=O)OC(C)=O + [CH2]Cl	69.1
C-Cl	[CH2]CC(=C=O)OC(C)=O + [Cl]	84.9
C-H	[CH2]C(=O)OC(=C=O)CCCl + [H]	98.5
C-H	CC(=O)OC(=C=O)[CH]CCl + [H]	88.4
C-H	CC(=O)OC(=C=O)C[CH]Cl + [H]	98.0

C=CCOCC=Cc1ccc(N)cc1

bond	radicals formed	enthalpy of homolysis (kcal/mol)
C-C	[CH]=C + [CH2]OCC=Cc1ccc(N)cc1	97.0
C-O	[CH2]C=C + Nc1ccc(C=CC[O])cc1	70.9
C-O	C=CC[O] + [CH2]C=Cc1ccc(N)cc1	66.6
C-C	[CH2]OCC=C + [CH]=Cc1ccc(N)cc1	98.0
C-C	[CH]=CCOCC=C + Nc1cc[c]cc1	118.5
C-N	C=CCOCC=Cc1cc[c]cc1 + [NH2]	105.4
C-H	[CH]=CCOCC=Cc1ccc(N)cc1 + [H]	111.3
C-H	C=[C]COCC=Cc1ccc(N)cc1 + [H]	109.0
C-H	C=C[CH]OCC=Cc1ccc(N)cc1 + [H]	80.6
C-H	C=CCO[CH]C=Cc1ccc(N)cc1 + [H]	76.6
C-H	C=CCOC[C]=Cc1ccc(N)cc1 + [H]	109.2
C-H	C=CCOCC=[C]c1ccc(N)cc1 + [H]	103.3
C-H	C=CCOCC=Cc1[c]cc(N)cc1 + [H]	112.7
C-H	C=CCOCC=Cc1c[c]c(N)cc1 + [H]	113.3
N-H	C=CCOCC=Cc1ccc([NH])cc1 + [H]	88.9